Calculated proton affinities (isolated molecules, 298.15 K, ±1.9 kJ/mol)

C=CC(=O)OCCCl:

ion formed	atom	proton affinity (kJ/mol)
C=CC(=[OH+])OCCCl	O	832
C=CC(=O)[OH+]CCCl	O	757

C=CC(=O)OCCF:

ion formed	atom	proton affinity (kJ/mol)
C=CC(=[OH+])OCCF	O	837
C=CC(=O)[OH+]CCF	O	741

C=CC(=O)OCCO:

ion formed	atom	proton affinity (kJ/mol)
C=CC(=[OH+])OCCO	O	875
C=CC(=O)[OH+]CCO	O	771

C=CC(=O)OCCl:

ion formed	atom	proton affinity (kJ/mol)
C=CC(=[OH+])OCCl	O	802

C=CC(=O)OCF:

ion formed	atom	proton affinity (kJ/mol)
C=CC(=[OH+])OCF	O	799

C=CC(=O)OCO:

ion formed	atom	proton affinity (kJ/mol)
C=CC(=[OH+])OCO	O	829
C=CC(=O)[OH+]CO	O	742

C=CC(=O)OCOC:

ion formed	atom	proton affinity (kJ/mol)
C=CC(=[OH+])OCOC	O	855

C=CC(=O)OCSC:

ion formed	atom	proton affinity (kJ/mol)
C=CC(=[OH+])OCSC	O	851
C=CC(=O)OC[SH+]C	S	826
C=CC(=O)[OH+]CSC	O	765